Bond strengths (computed, isolated molecules, 298.15 K, ±0.02 eV)

**NC1CCN1**

bond: radicals formed | bond dissociation enthalpy (eV)
- C-N: [NH2] + [CH]1CCN1 | 3.860
- N-H: [NH]C1CCN1 + [H] | 4.408
- C-H: N[C]1CCN1 + [H] | 4.083
- C-H: NC1[CH]CN1 + [H] | 4.434
- C-H: NC1C[CH]N1 + [H] | 4.100
- N-H: NC1CC[N]1 + [H] | 4.144

**Nc1ccc(C2CCN2)cc1**

- C-N: [NH2] + [c]1ccc(C2CCN2)cc1 | 4.506
- C-C: Nc1cc[c]cc1 + [CH]1CCN1 | 4.404
- N-H: [NH]c1ccc(C2CCN2)cc1 + [H] | 3.897
- C-H: Nc1[c]cc(C2CCN2)cc1 + [H] | 4.891
- C-H: Nc1c[c]c(C2CCN2)cc1 + [H] | 4.871
- C-H: Nc1ccc([C]2CCN2)cc1 + [H] | 3.577
- C-H: Nc1ccc(C2[CH]CN2)cc1 + [H] | 4.432
- C-H: Nc1ccc(C2C[CH]N2)cc1 + [H] | 4.090
- N-H: Nc1ccc(C2CC[N]2)cc1 + [H] | 4.123